## Calculated electron affinities of radicals (isolated molecules, 298.15 K, ±3 kJ/mol)

radical	anion	electron affinity (kJ/mol)
[C]#CC1(CCCC2CCC(OCC)C2)CCC1	[C-]#CC1(CCCC2CCC(OCC)C2)CCC1	290